One bond to hydrogen stretched or pressed, computed positions (Å) and forces (meV/Å, ±9). Atoms in the order of the SMILES, hydrogens last

molecule,bond,relaxed length (Å),length (Å),"force on H, away from its neighbour (meV/Å)",energy above the relaxed shape (meV)
CSC/C(O)=C/S(C)(=O)=O,C1–H11,1.089,1.415,-4431,989
C=C(/C=C/c1cccs1)C1CCC1,C12–H24,1.089,1.416,-4419,983

# CSC/C(O)=C/S(C)(=O)=O

C1: at (2.270, 1.972, 1.013); force (1882, 1509, -2793)
S2: at (0.592, 2.603, 0.843); force (293, -53, -121)
C3: at (0.207, 1.952, -0.784); force (-95, 14, 13)
C4: at (-0.050, 0.474, -0.885); force (21, -6, -30)
O5: at (-0.057, 0.086, -2.161); force (-4, 31, 5)
C6: at (-0.245, -0.322, 0.186); force (2, 16, 45)
S7: at (-0.527, -2.019, 0.065); force (7, -27, -12)
C8: at (-2.210, -2.235, 0.548); force (-2, 28, -3)
O9: at (-0.441, -2.377, -1.338); force (-2, 0, 2)
O10: at (0.285, -2.717, 1.013); force (-10, 14, -1)
H11: at (3.091, 2.478, -0.023); force (-2487, -1659, 3273)
H12: at (2.645, 2.327, 1.969); force (175, 136, -153)
H13: at (2.285, 0.884, 1.004); force (160, 63, -266)
H14: at (1.007, 2.200, -1.483); force (43, 18, 29)
H15: at (-0.687, 2.475, -1.131); force (14, -18, 19)
H16: at (-0.198, -0.883, -2.181); force (-2, -21, 4)
H17: at (-0.193, 0.090, 1.183); force (-4, -19, -19)
H18: at (-2.850, -1.689, -0.140); force (10, -7, 8)
H19: at (-2.328, -1.878, 1.567); force (-2, -4, -1)
H20: at (-2.405, -3.303, 0.495); force (-3, -14, 1)

# C=C(/C=C/c1cccs1)C1CCC1

C1: at (0.388, -1.186, -2.684); force (-3, 5, -17)
C2: at (0.415, -0.692, -1.435); force (5, 27, 18)
C3: at (-0.816, -0.653, -0.654); force (-5, -13, -15)
C4: at (-0.905, -0.260, 0.629); force (10, 17, 43)
C5: at (-2.117, -0.231, 1.422); force (4, -16, -56)
C6: at (-2.214, 0.101, 2.751); force (5, 17, 41)
C7: at (-3.540, 0.026, 3.253); force (-18, 0, 4)
C8: at (-4.434, -0.359, 2.295); force (16, 4, 1)
S9: at (-3.672, -0.632, 0.785); force (16, -2, 8)
C10: at (1.673, -0.179, -0.804); force (-23, -24, -14)
C11: at (2.981, -0.072, -1.617); force (138, -110, 305)
C12: at (3.307, 1.215, -0.829); force (1814, -794, 2936)
C13: at (1.805, 1.339, -0.505); force (159, -118, 242)
H14: at (1.278, -1.250, -3.291); force (2, -5, -7)
H15: at (-0.537, -1.547, -3.115); force (3, -2, 4)
H16: at (-1.714, -0.983, -1.167); force (-2, -3, -8)
H17: at (-0.014, 0.063, 1.156); force (-10, -8, -4)
H18: at (-1.355, 0.384, 3.341); force (-8, -4, -10)
H19: at (-3.817, 0.246, 4.272); force (3, 1, -6)
H20: at (-5.497, -0.495, 2.394); force (-11, -1, 2)
H21: at (1.870, -0.735, 0.116); force (15, 7, 1)
H22: at (3.680, -0.905, -1.568); force (-33, 22, -25)
H23: at (2.773, 0.163, -2.660); force (22, 81, -25)
H24: at (4.059, 0.928, 0.336); force (-2325, 913, -3645)
H25: at (3.781, 2.031, -1.369); force (194, -45, 275)
H26: at (1.518, 1.699, 0.480); force (-21, 11, -12)
H27: at (1.280, 1.917, -1.265); force (52, 40, -39)